## Conformers of CC(C)(C)[C@@H]1CCC[C@H]([C@](O)(Cl)c2nnn[nH]2)C1 (computed, isolated molecules, atoms numbered as in the SMILES, hydrogens last, ±0.1 kcal/mol)

conformer: shape | energy above the lowest (kcal/mol)
- 1: C1-C2-C5-C6 -175°; C8-C9-C10-O11 -67°; C9-C10-O11-H36 147°; C9-C10-C13-N14 -123°; C2 on C5 equatorial; C10 on C9 equatorial; hydrogen bond O11-H···N14 2.19 Å | 0.00
- 2: C1-C2-C5-C6 -173°; C8-C9-C10-O11 174°; C9-C10-O11-H36 145°; C9-C10-C13-N14 -110°; C2 on C5 equatorial; C10 on C9 equatorial; hydrogen bond O11-H···N14 2.22 Å | 0.57
- 3: C1-C2-C5-C6 -52°; C8-C9-C10-O11 -62°; C9-C10-O11-H36 -57°; C9-C10-C13-N14 40°; C2 on C5 equatorial; C10 on C9 equatorial | 0.59
- 4: C1-C2-C5-C6 -175°; C8-C9-C10-O11 55°; C9-C10-O11-H36 144°; C9-C10-C13-N14 -103°; C2 on C5 equatorial; C10 on C9 equatorial | 1.08
- 5: C1-C2-C5-C6 -55°; C8-C9-C10-O11 173°; C9-C10-O11-H36 -59°; C9-C10-C13-N14 46°; C2 on C5 equatorial; C10 on C9 equatorial | 1.44